## Reaction thermochemistry, computed (isolated molecules, 298.15 K, ±0.03 eV)

reaction	heat of reaction (eV)	Gibbs energy of reaction (eV)
C#CCC=C=CC(F)F + bromine, BrBr -> C#CCC(Br)C(Br)=CC(F)F	-1.629	-1.103
C#CCC=C=CC(F)F + water, O -> C#CCC=C(O)CC(F)F	-1.280	-0.759
COC(=O)c1ccc2ccc(F)nc2c1 + nitric acid, O[N+](=O)[O-] -> COC(=O)c1cc([N+](=O)[O-])c2ccc(F)nc2c1 + water, O	-1.102	-1.041
COC(=O)c1ccc2ccc(F)nc2c1 + nitric acid, O[N+](=O)[O-] -> COC(=O)c1ccc2cc([N+](=O)[O-])c(F)nc2c1 + water, O	-0.918	-0.855
CC(C)N1CCC(C(N)=O)C1 + chlorine, ClCl -> CC(C)(Cl)N1CCC(C(N)=O)C1 + hydrogen chloride, Cl	-1.577	-1.532
CC(C)N1CCC(C(N)=O)C1 + water, O -> CC(C)N1CCC(C(=O)O)C1 + ammonia, N	0.085	0.107
CC(=O)NCC(=O)N(C)CC(=O)O + methane, C -> CC(=O)N(C)CC(=O)O + N-methylacetamide, CNC(C)=O	0.254	0.122
CC(=O)NCC(=O)N(C)CC(=O)O + chlorine, ClCl -> CC(=O)NCC(=O)N(C)C(Cl)C(=O)O + hydrogen chloride, Cl	-1.033	-1.015
COc1cccc(Cl)c1 + nitric acid, O[N+](=O)[O-] -> COc1cccc(Cl)c1[N+](=O)[O-] + water, O	-0.919	-0.874
COc1cccc(Cl)c1 + chlorine, ClCl -> COc1ccc(Cl)c(Cl)c1 + hydrogen chloride, Cl	-1.164	-1.142
NC1CCCC(O)N1 + chlorine, ClCl -> NC1NC(O)CCC1Cl + hydrogen chloride, Cl	-1.299	-1.256
NC1CCCC(O)N1 + chlorine, ClCl -> NC1CCC(Cl)C(O)N1 + hydrogen chloride, Cl	-1.347	-1.311
C=Cc1cc2cccc(C=C)c2[nH]1 + bromine, BrBr -> C=Cc1cc2cccc(C(Br)CBr)c2[nH]1	-1.200	-0.689
C=Cc1cc2cccc(C=C)c2[nH]1 + nitric acid, O[N+](=O)[O-] -> C=Cc1[nH]c2c(C=C)cccc2c1[N+](=O)[O-] + water, O	-1.300	-1.235
O=C(O)c1cnsn1 + methylamine, CN -> CNC(=O)c1cnsn1 + water, O	-0.504	-0.492
O=C(O)c1cnsn1 -> c1cnsn1 + carbon dioxide, O=C=O	-0.331	-0.776